**Isomers (computed, gas phase, 298.15 K)**

C8H10BrFN2O3 (±1 kJ/mol)

{"isomer": "CO[C@@]1(C(=O)O)[C@@H](C#N)C[C@H](N)[C@]1(F)Br", "delta_h_relative_to_the_lowest_isomer_listed_kj_per_mol": 0}
{"isomer": "CO[C@@]1(C(=O)O)[C@@H](C#N)C[C@@H](N)[C@@]1(F)Br", "delta_h_relative_to_the_lowest_isomer_listed_kj_per_mol": 0}
{"isomer": "CO[C@@]1(C(=O)O)[C@@H](C#N)C[C@@H](N)[C@]1(F)Br", "delta_h_relative_to_the_lowest_isomer_listed_kj_per_mol": 2}
{"isomer": "CO[C@@]1(C(=O)O)[C@@H](C#N)C[C@H](N)[C@@]1(F)Br", "delta_h_relative_to_the_lowest_isomer_listed_kj_per_mol": 2}

C10H12N2O3 (±3 kJ/mol)

{"isomer": "COc1cccc(C(=O)NCC(N)=O)c1", "delta_h_relative_to_the_lowest_isomer_listed_kj_per_mol": 0}
{"isomer": "O=C(CCCO)O/N=C/c1ccncc1", "delta_h_relative_to_the_lowest_isomer_listed_kj_per_mol": 230}
{"isomer": "NC[C@@H](CC=O)c1ccc([N+](=O)[O-])cc1", "delta_h_relative_to_the_lowest_isomer_listed_kj_per_mol": 347}

C10H15F3O2 (±1 kJ/mol)

{"isomer": "C[C@@]12CC[C@H](OCCOC(F)(F)F)[C@@H]1C2", "delta_h_relative_to_the_lowest_isomer_listed_kj_per_mol": 0}
{"isomer": "C[C@@]12CC[C@@H](OCCOC(F)(F)F)[C@@H]1C2", "delta_h_relative_to_the_lowest_isomer_listed_kj_per_mol": 1}

C9H16O (±0.8 kJ/mol)

{"isomer": "CC[C@@H](O)/C=C/C1CCC1", "delta_h_relative_to_the_lowest_isomer_listed_kj_per_mol": 0}
{"isomer": "CC[C@@H](O)/C=C\\C1CCC1", "delta_h_relative_to_the_lowest_isomer_listed_kj_per_mol": 6}

C9H8N4 (±2 kJ/mol)

{"isomer": "c1cnc(Nc2cccnc2)nc1", "delta_h_relative_to_the_lowest_isomer_listed_kj_per_mol": 0}
{"isomer": "N#Cc1nc2ccc(CN)cc2[nH]1", "delta_h_relative_to_the_lowest_isomer_listed_kj_per_mol": 5}
{"isomer": "C(=C/c1ncc[nH]1)/c1cnccn1", "delta_h_relative_to_the_lowest_isomer_listed_kj_per_mol": 50}
{"isomer": "C(=N\\c1ccccc1)/c1nnc[nH]1", "delta_h_relative_to_the_lowest_isomer_listed_kj_per_mol": 72}
{"isomer": "c1nnc2c3c(ncc2n1)CCC3", "delta_h_relative_to_the_lowest_isomer_listed_kj_per_mol": 103}
{"isomer": "C(=N\\c1cn[nH]c1)/c1ccccn1", "delta_h_relative_to_the_lowest_isomer_listed_kj_per_mol": 105}
{"isomer": "C(=N\\c1cn[nH]c1)/c1cccnc1", "delta_h_relative_to_the_lowest_isomer_listed_kj_per_mol": 112}
{"isomer": "N#Cc1ccc([C@@H]2CN=NN2)cc1", "delta_h_relative_to_the_lowest_isomer_listed_kj_per_mol": 160}

C7H11N3O (±2 kJ/mol)

{"isomer": "N#C[C@@H]1CCC[C@H](C(N)=O)N1", "delta_h_relative_to_the_lowest_isomer_listed_kj_per_mol": 0}
{"isomer": "Cc1cc(CO)nc(NN)c1", "delta_h_relative_to_the_lowest_isomer_listed_kj_per_mol": 104}
{"isomer": "C=Cc1nc(OCCC)n[nH]1", "delta_h_relative_to_the_lowest_isomer_listed_kj_per_mol": 122}

C5H11NO2S (±0.8 kJ/mol)

{"isomer": "CC/C=N/CS(C)(=O)=O", "delta_h_relative_to_the_lowest_isomer_listed_kj_per_mol": 0}
{"isomer": "CC/C=N\\CS(C)(=O)=O", "delta_h_relative_to_the_lowest_isomer_listed_kj_per_mol": 11}

C14H13N3O5 (±1.3 kJ/mol)

{"isomer": "Cc1ccc(Cc2[nH]cnc2C(=O)O)c(C(=O)O)c1/C=N/O", "delta_h_relative_to_the_lowest_isomer_listed_kj_per_mol": 0}
{"isomer": "Cc1ccc(Cc2[nH]cnc2C(=O)O)c(C(=O)O)c1/C=N\\O", "delta_h_relative_to_the_lowest_isomer_listed_kj_per_mol": 4}